Geometry (calculated, isolated molecules, Å, at the energy minimum)

36
C11H17N5OSSi
C -3.121 5.910 0.561
H -1.500 0.970 -1.492
C 1.265 -2.813 -2.755
C 1.018 -1.869 0.123
N -1.713 3.417 0.954
H -0.385 -4.690 -0.651
H -2.178 6.022 0.036
C -1.049 2.263 1.357
C 0.012 0.197 0.670
H -1.300 2.678 -1.076
N 1.222 -2.088 1.451
H 3.840 -4.337 -1.243
H 1.024 -5.677 -1.046
H 4.002 -2.596 -1.000
N 0.830 -1.196 2.326
C -0.838 1.702 -1.029
H 0.841 -5.005 0.579
N 0.232 -0.071 1.966
H 0.107 1.724 -1.573
N -0.607 1.374 0.371
C -1.996 4.020 2.065
C 3.448 -3.483 -0.690
S -2.830 5.522 2.294
C 0.686 -4.807 -0.482
H 0.246 -0.539 -1.369
H 0.198 -2.658 -2.922
H -0.562 1.573 3.442
C 0.410 -0.716 -0.317
C -0.969 2.238 2.713
H 1.589 -3.608 -3.429
H -3.716 5.130 0.096
H -3.666 6.850 0.556
Si 1.622 -3.278 -0.982
H 1.791 -1.902 -3.044
H 3.636 -3.645 0.372
O -1.589 3.387 3.171

Structure: CSc1nc(N(C)c2cc([Si](C)(C)C)nnn2)co1

27
C9H16O2
C 2.370 -1.012 1.028
H -2.377 -0.116 0.745
O 1.058 1.408 2.621
H 0.415 -2.063 -0.519
H 1.162 -0.772 -1.454
C -0.910 -0.446 -0.962
C 1.204 1.808 1.494
C 1.403 3.243 1.104
C 0.467 -0.976 -0.634
H -3.478 0.019 -1.500
C -2.089 -0.820 -0.033
H -1.651 -0.596 -3.102
H 2.375 3.357 0.628
H 0.646 3.538 0.381
C 1.039 -0.403 0.646
H 2.760 -0.547 1.930
H 2.250 -2.079 1.216
H -1.426 -2.133 -2.245
H -1.927 -1.801 0.417
H -0.874 0.637 -1.090
H 0.327 -0.513 1.465
H -3.714 -1.728 -1.327
C -1.695 -1.082 -2.130
O 1.212 1.015 0.408
C -2.981 -0.926 -1.290
H 1.346 3.870 1.987
H 3.088 -0.882 0.218

Structure: CC(=O)O[C@H](C)CC1CCC1

25
C6H13NO4S
H 4.004 -0.887 1.410
O -2.111 -0.726 -1.074
H 2.802 -2.009 2.107
H -3.369 1.061 0.251
C 0.496 -2.026 -1.096
H -0.437 -2.528 -0.870
C -0.512 1.018 0.037
C -1.485 2.125 0.435
H -1.655 2.767 -0.429
H 0.466 1.432 -0.213
O 1.114 -1.805 0.192
C -2.807 1.619 0.996
H -3.417 2.455 1.333
S -1.031 0.141 -1.421
N 0.224 -0.832 -1.824
O -1.143 1.095 -2.475
H -0.978 2.734 1.185
H -0.394 0.270 0.821
H 1.155 -2.651 -1.690
H 2.427 -0.298 1.976
H 1.024 -0.353 -2.211
O 2.939 -1.102 -0.912
C 2.376 -1.335 0.129
H -2.639 0.959 1.847
C 2.950 -1.123 1.496

Structure: CCCS(=O)(=O)NCOC(C)=O